Computed geometry and vibrations (isolated molecules, Å, at the energy minimum)

C1CC([C@@H]2C[C@H]2[C@@H]2CO2)C1, C9H14O:

24
C1CC([C@@H]2C[C@H]2[C@@H]2CO2)C1 C9H14O
C 1.79 -2.51 0.34
C 1.49 -1.74 -0.96
C 1.04 -0.54 -0.09
C -0.13 0.28 -0.54
C 0.08 1.48 -1.43
C -0.33 1.66 0.01
C -1.70 2.16 0.32
C -2.66 1.35 1.06
O -2.77 1.50 -0.36
C 0.85 -1.53 1.08
H 2.82 -2.38 0.65
H 1.54 -3.57 0.37
H 2.31 -1.58 -1.67
H 0.64 -2.17 -1.49
H 1.90 0.11 0.11
H -1.04 -0.28 -0.73
H 1.09 1.73 -1.71
H -0.68 1.67 -2.17
H 0.44 2.02 0.69
H -1.81 3.24 0.35
H -3.45 1.83 1.62
H -2.37 0.36 1.38
H -0.17 -1.91 1.09
H 1.12 -1.20 2.08

Vibrational wavenumbers, cm⁻¹: 58, 70, 108, 130, 170, 241, 288, 370, 430, 473, 568, 630, 747, 764, 787, 856, 887, 905, 915, 925, 937, 948, 960, 995, 1009, 1056, 1069, 1093, 1099, 1119, 1128, 1143, 1166, 1182, 1202, 1217, 1223, 1253, 1256, 1259, 1273, 1286, 1288, 1308, 1383, 1428, 1462, 1482, 1490, 1511, 1521, 1529, 3034, 3050, 3057, 3068, 3108, 3110, 3115, 3124, 3131, 3139, 3148, 3153, 3205, 3233
Zero-point energy: 558 kJ/mol
Entropy at 298.15 K (vibrations below 60 cm^-1 counted as 60): 408.5 J/(mol K)
Rotational constants (GHz): 2.920, 0.722, 0.647

CN(C)CN[C@@]1(C#CNO)O[C@@]1(C)SCS(N)(=O)=O, C9H18N4O4S2:

37
CN(C)CN[C@@]1(C#CNO)O[C@@]1(C)SCS(N)(=O)=O C9H18N4O4S2
C 0.25 -0.80 -3.00
N -0.59 -0.67 -1.81
C -1.67 -1.65 -1.86
C -1.15 0.69 -1.77
N -1.72 1.09 -0.51
C -0.86 1.47 0.56
C 0.26 2.30 0.16
C 1.22 2.95 -0.17
N 2.30 3.72 -0.45
O 3.49 2.93 -0.54
O -1.61 1.91 1.71
C -0.76 0.77 1.87
C 0.40 0.96 2.80
S -1.77 -0.71 2.11
C -0.57 -1.94 2.61
S 0.36 -2.71 1.29
N 0.99 -1.45 0.50
O 1.43 -3.42 1.90
O -0.59 -3.39 0.46
H -0.31 -0.62 -3.93
H 1.07 -0.09 -2.95
H 0.65 -1.81 -3.04
H -2.30 -1.50 -2.75
H -1.25 -2.65 -1.88
H -2.28 -1.58 -0.96
H -0.36 1.39 -2.01
H -1.94 0.79 -2.53
H -2.46 0.48 -0.18
H 2.20 4.19 -1.34
H 4.02 3.28 0.18
H 0.08 0.83 3.83
H 0.77 1.98 2.68
H 1.21 0.27 2.57
H -1.13 -2.75 3.07
H 0.15 -1.54 3.33
H 1.99 -1.55 0.38
H 0.47 -1.15 -0.34

Vibrational wavenumbers, cm⁻¹: 24, 27, 37, 59, 69, 78, 95, 120, 141, 149, 161, 185, 189, 228, 240, 253, 259, 281, 290, 297, 326, 338, 347, 352, 361, 396, 410, 418, 440, 453, 461, 499, 506, 531, 551, 559, 588, 608, 674, 699, 729, 779, 794, 809, 838, 856, 870, 904, 956, 997, 1006, 1021, 1052, 1064, 1104, 1120, 1131, 1146, 1152, 1168, 1182, 1191, 1208, 1242, 1254, 1290, 1328, 1344, 1373, 1396, 1398, 1405, 1420, 1424, 1445, 1464, 1475, 1491, 1492, 1493, 1502, 1504, 1510, 1518, 1536, 1630, 2312, 2966, 2969, 2978, 3050, 3079, 3084, 3093, 3104, 3114, 3126, 3134, 3150, 3152, 3158, 3540, 3566, 3615, 3815
Zero-point energy: 770 kJ/mol
Entropy at 298.15 K (vibrations below 60 cm^-1 counted as 60): 637.5 J/(mol K)
Rotational constants (GHz): 0.380, 0.236, 0.218

CC(C)(C)c1coc(C=O)c1C(C)(C)NN, C12H20N2O2:

36
CC(C)(C)c1coc(C=O)c1C(C)(C)NN C12H20N2O2
C 1.55 -2.14 -0.55
C 1.37 -1.34 0.74
C 2.43 -0.24 0.90
C 1.61 -2.33 1.89
C -0.03 -0.75 0.87
C -0.88 -1.18 1.85
O -2.03 -0.50 1.88
C -1.95 0.44 0.88
C -3.11 1.31 0.95
O -3.34 2.31 0.29
C -0.75 0.32 0.20
C -0.41 1.25 -0.98
C 0.07 2.59 -0.41
C 0.62 0.71 -1.97
N -1.59 1.56 -1.80
N -2.23 0.37 -2.26
H 0.81 -2.94 -0.60
H 2.54 -2.59 -0.56
H 1.45 -1.54 -1.45
H 3.42 -0.68 0.80
H 2.35 0.21 1.89
H 2.34 0.55 0.17
H 2.63 -2.72 1.80
H 1.51 -1.86 2.86
H 0.93 -3.18 1.83
H -0.79 -1.96 2.59
H -3.82 0.98 1.72
H -0.69 3.03 0.23
H 0.30 3.27 -1.22
H 0.97 2.44 0.19
H 1.58 0.51 -1.52
H 0.24 -0.18 -2.45
H 0.75 1.48 -2.73
H -2.23 2.12 -1.25
H -2.97 0.09 -1.62
H -2.66 0.59 -3.14

Vibrational wavenumbers, cm⁻¹: 42, 65, 112, 129, 153, 169, 178, 195, 210, 228, 244, 251, 258, 272, 286, 312, 333, 341, 356, 363, 369, 389, 408, 448, 487, 516, 540, 569, 604, 617, 646, 747, 790, 836, 840, 847, 876, 944, 946, 951, 958, 966, 992, 1014, 1025, 1050, 1055, 1074, 1094, 1142, 1189, 1198, 1222, 1230, 1248, 1250, 1272, 1286, 1317, 1327, 1356, 1394, 1400, 1403, 1416, 1433, 1442, 1484, 1485, 1493, 1496, 1503, 1505, 1512, 1513, 1516, 1528, 1537, 1562, 1597, 1673, 1727, 2975, 3031, 3036, 3038, 3041, 3067, 3102, 3104, 3111, 3114, 3120, 3126, 3140, 3157, 3192, 3199, 3290, 3446, 3491, 3573
Zero-point energy: 820 kJ/mol
Entropy at 298.15 K (vibrations below 60 cm^-1 counted as 60): 533.8 J/(mol K)
Rotational constants (GHz): 0.789, 0.438, 0.349